## Binding of pairs of molecules, calculated (isolated molecules, best geometry found, against the relaxed molecules far apart, ±0.004 eV)

pair	binding energy (eV)	closest contact
S[C@@H]1C[N@@]1Br with S	0.201	N···H 2.26 Å
O/N=C(/O)C[SiH3] with CN	0.509	H···N 1.74 Å
N with CNC	0.188	H···N 2.20 Å
OC[C@@H](S)Cl with ClC(Cl)Cl	0.232	O···H 2.14 Å
OC[P@@H]CCl with Nc1ccccc1	0.243	H···N 1.96 Å
C=C(C)/C=C/Br with Cc1ccccc1	0.208	H···C 2.86 Å

12
S[C@@H]1C[N@@]1Br and S, binding energy 0.201 eV
S 0.92 -1.50 -1.25
C 1.29 -0.38 0.08
C 0.43 -0.16 1.25
N 0.51 0.86 0.18
Br 1.56 2.36 0.67
H -0.41 -1.50 -1.05
H 2.36 -0.29 0.23
H 0.90 0.07 2.20
H -0.54 -0.65 1.30
S -2.76 0.17 -0.81
H -2.68 0.20 -2.14
H -1.59 0.81 -0.66

20
O/N=C(/O)C[SiH3] and CN, binding energy 0.509 eV
O 0.01 -1.96 -1.42
N -0.57 -0.91 -0.65
C -0.03 -0.87 0.51
O -0.42 0.07 1.38
C 1.04 -1.76 1.01
Si 2.75 -1.06 0.64
H -0.47 -1.88 -2.24
H -1.11 0.65 0.95
H 0.93 -1.87 2.09
H 0.97 -2.74 0.54
H 3.77 -2.02 1.08
H 2.90 -0.80 -0.80
H 2.93 0.21 1.38
C -1.41 2.48 -0.88
N -2.20 1.56 -0.05
H -0.52 1.95 -1.22
H -1.95 2.85 -1.75
H -1.09 3.32 -0.27
H -2.49 0.76 -0.60
H -3.04 2.02 0.30

14
N and CNC, binding energy 0.188 eV
N 0.34 2.30 -0.07
H 1.06 2.76 -0.61
H 0.09 1.45 -0.57
H -0.47 2.91 -0.10
C -1.22 -0.70 0.53
N -0.24 -0.73 -0.55
C 1.08 -1.08 -0.05
H -2.21 -0.51 0.12
H -0.97 0.11 1.21
H -1.25 -1.64 1.11
H -0.53 -1.41 -1.24
H 1.78 -1.16 -0.89
H 1.10 -2.02 0.51
H 1.43 -0.28 0.60